Calculated enthalpies of homolysis (isolated molecules, 298.15 K, some bonds left out, from a machine-learned potential, ±0.5 kcal/mol)

CN(C)CC(=O)OCF:

bond  radicals formed           enthalpy of homolysis (kcal/mol)
C-N   C[N]C + [CH2]C(=O)OCF     74.3
C-H   CN(C)[CH]C(=O)OCF + [H]   79.8
C-N   [CH3] + C[N]CC(=O)OCF     80.3
C-C   [CH2]N(C)C + O=[C]OCF     84.0
C-O   CN(C)C[C]=O + [O]CF       92.5
C-H   [CH2]N(C)CC(=O)OCF + [H]  94.1
C-H   CN(C)CC(=O)O[CH]F + [H]   101.7
C-F   [CH2]OC(=O)CN(C)C + [F]   115.0

CN(C)CC(=O)OCO:

bond  radicals formed           enthalpy of homolysis (kcal/mol)
C-N   C[N]C + [CH2]C(=O)OCO     73.7
C-H   CN(C)[CH]C(=O)OCO + [H]   79.8
C-N   [CH3] + C[N]CC(=O)OCO     79.8
C-C   [CH2]N(C)C + O=[C]OCO     84.2
C-H   [CH2]N(C)CC(=O)OCO + [H]  92.3
C-O   CN(C)C[C]=O + [O]CO       96.4
C-H   CN(C)CC(=O)O[CH]O + [H]   98.2
C-O   [CH2]OC(=O)CN(C)C + [OH]  100.2
O-H   CN(C)CC(=O)OC[O] + [H]    106.9